Calculated conformers (gas phase, atoms numbered as in the SMILES, hydrogens last, machine-learned potential, ±0.1 kcal/mol):

O=C(Nc1cccc2ccnnc12)c1cccc2ccccc12

conformer	shape	energy above the lowest (kcal/mol)
1	O1-C2-N3-C4 -3°; C2-N3-C4-C5 0°; O1-C2-C14-C15 137°	0.00
2	O1-C2-N3-C4 -3°; C2-N3-C4-C5 -2°; O1-C2-C14-C15 -45°	0.93
3	O1-C2-N3-C4 -173°; C2-N3-C4-C5 26°; O1-C2-C14-C15 59°	5.20
4	O1-C2-N3-C4 174°; C2-N3-C4-C5 -22°; O1-C2-C14-C15 -60°	5.22
5	O1-C2-N3-C4 167°; C2-N3-C4-C5 -16°; O1-C2-C14-C15 117°	5.60

S[C@@]1(CNCNc2cccc3cnncc23)Oc2ncoc2O1

conformer	shape	energy above the lowest (kcal/mol)
1	H24-S1-C2-C3 67°; S1-C2-C3-N4 169°; C2-C3-N4-C5 75°; C3-N4-C5-N6 179°; N4-C5-N6-C7 71°	0.00
2	H24-S1-C2-C3 50°; S1-C2-C3-N4 -60°; C2-C3-N4-C5 167°; C3-N4-C5-N6 -173°; N4-C5-N6-C7 79°	0.37
3	H24-S1-C2-C3 -70°; S1-C2-C3-N4 177°; C2-C3-N4-C5 84°; C3-N4-C5-N6 77°; N4-C5-N6-C7 -180°	0.98
4	H24-S1-C2-C3 175°; S1-C2-C3-N4 48°; C2-C3-N4-C5 79°; C3-N4-C5-N6 -97°; N4-C5-N6-C7 143°	1.45
5	H24-S1-C2-C3 -176°; S1-C2-C3-N4 177°; C2-C3-N4-C5 75°; C3-N4-C5-N6 36°; N4-C5-N6-C7 60°	1.90

O=C(C[C@@H]1NCC[C@@H]1C(=O)Nc1ccccn1)c1ccccc1

conformer	shape	energy above the lowest (kcal/mol)
1	O1-C2-C3-C4 13°; C2-C3-C4-N5 -176°; C7-C8-C9-O10 -38°; C8-C9-N11-C12 165°; C9-N11-C12-C13 9°	0.00
2	O1-C2-C3-C4 11°; C2-C3-C4-N5 -177°; C7-C8-C9-O10 -38°; C8-C9-N11-C12 166°; C9-N11-C12-C13 8°	0.03
3	O1-C2-C3-C4 50°; C2-C3-C4-N5 172°; C7-C8-C9-O10 115°; C8-C9-N11-C12 -173°; C9-N11-C12-C13 -9°; hydrogen bond N11-H···N5 2.14 Å	3.12
4	O1-C2-C3-C4 41°; C2-C3-C4-N5 -161°; C7-C8-C9-O10 -25°; C8-C9-N11-C12 174°; C9-N11-C12-C13 6°	3.78
5	O1-C2-C3-C4 90°; C2-C3-C4-N5 -70°; C7-C8-C9-O10 -151°; C8-C9-N11-C12 175°; C9-N11-C12-C13 3°	4.80

O=C(C[C@@H]1NCC[C@H]1C(=O)Nc1ccccn1)c1ccccc1

conformer	shape	energy above the lowest (kcal/mol)
1	O1-C2-C3-C4 -2°; C2-C3-C4-N5 -173°; C7-C8-C9-O10 16°; C8-C9-N11-C12 -176°; C9-N11-C12-C13 -6°; hydrogen bond N11-H···O1 2.09 Å	0.00
2	O1-C2-C3-C4 0°; C2-C3-C4-N5 -67°; C7-C8-C9-O10 37°; C8-C9-N11-C12 -173°; C9-N11-C12-C13 -3°	1.83
3	O1-C2-C3-C4 -3°; C2-C3-C4-N5 180°; C7-C8-C9-O10 66°; C8-C9-N11-C12 -179°; C9-N11-C12-C13 -5°	2.66
4	O1-C2-C3-C4 -5°; C2-C3-C4-N5 62°; C7-C8-C9-O10 119°; C8-C9-N11-C12 -180°; C9-N11-C12-C13 -1°; hydrogen bond N5-H···O1 2.24 Å	3.17
5	O1-C2-C3-C4 92°; C2-C3-C4-N5 -64°; C7-C8-C9-O10 156°; C8-C9-N11-C12 -177°; C9-N11-C12-C13 0°	3.20